# Reaction enthalpies from bond strengths, calculated (gas phase, 298.15 K, bond dissociation enthalpies in kJ/mol, machine-learned potential, ±3 kJ/mol)

CCOc1cccc(C(C)(C)C)c1 + CCl → CCOC + CC(C)(C)c1cccc(Cl)c1; broken O-C in CCOc1cccc(C(C)(C)C)c1 426, C-Cl in CCl 350; formed O-C in CCOC 350, C-Cl in CC(C)(C)c1cccc(Cl)c1 406; ΔH 776 - 756 = 20 kJ/mol